**Enthalpies of isomers of C9H20SSi, computed (isolated molecules, 298.15 K, ±0.9 kJ/mol)**

isomer                          enthalpy above the lowest of these (kJ/mol)
CS[C@@H]1CCC[C@@H]1[Si](C)(C)C  5.9
CS[C@@H]1CCC[C@H]1[Si](C)(C)C   0.0